**Calculated enthalpies of homolysis (isolated molecules, 298.15 K, from a machine-learned potential, ±0.03 eV)**

**O=Cc1cc(CO)nc(Cc2ccccc2)c1**

bond: radicals formed | enthalpy of homolysis (eV)
C-H: O=Cc1[c]c(Cc2ccccc2)nc(CO)c1 + hydrogen atom, [H] | 4.969
C-H: O=Cc1[c]c(CO)nc(Cc2ccccc2)c1 + hydrogen atom, [H] | 4.954
C-H: O=Cc1cc(CO)nc(Cc2cc[c]cc2)c1 + hydrogen atom, [H] | 4.889
C-H: O=Cc1cc(CO)nc(Cc2c[c]ccc2)c1 + hydrogen atom, [H] | 4.885
C-H: O=Cc1cc(CO)nc(Cc2[c]cccc2)c1 + hydrogen atom, [H] | 4.885
O-H: [O]Cc1cc(C=O)cc(Cc2ccccc2)n1 + hydrogen atom, [H] | 4.606
C-C: O=Cc1c[c]nc(Cc2ccccc2)c1 + [CH2]O | 4.242
C-C: formyl radical, [CH]=O + OCc1c[c]cc(Cc2ccccc2)n1 | 4.176
C-C: [CH2]c1cc(C=O)cc(CO)n1 + phenyl radical, [c]1ccccc1 | 3.974
C-H: O=[C]c1cc(CO)nc(Cc2ccccc2)c1 + hydrogen atom, [H] | 3.967
C-C: O=Cc1c[c]nc(CO)c1 + benzyl radical, [CH2]c1ccccc1 | 3.867
C-O: [CH2]c1cc(C=O)cc(Cc2ccccc2)n1 + hydroxyl radical, [OH] | 3.645
C-H: O=Cc1cc([CH]c2ccccc2)nc(CO)c1 + hydrogen atom, [H] | 3.570
C-H: O=Cc1cc([CH]O)nc(Cc2ccccc2)c1 + hydrogen atom, [H] | 3.418

**O=Cc1cc(O)nc([N+](=O)[O-])c1**

C-H: O=Cc1[c]c([N+](=O)[O-])nc(O)c1 + hydrogen atom, [H] | 5.091
C-O: O=Cc1c[c]nc([N+](=O)[O-])c1 + hydroxyl radical, [OH] | 5.065
C-H: O=Cc1[c]c(O)nc([N+](=O)[O-])c1 + hydrogen atom, [H] | 5.056
O-H: [O]c1cc(C=O)cc([N+](=O)[O-])n1 + hydrogen atom, [H] | 4.345
C-C: formyl radical, [CH]=O + O=[N+]([O-])c1c[c]cc(O)n1 | 4.185
C-H: O=[C]c1cc(O)nc([N+](=O)[O-])c1 + hydrogen atom, [H] | 3.990
C-N: O=Cc1c[c]nc(O)c1 + O=[N+][O-] | 2.879

**O=[N+]([O-])c1cc(C2CC2)nc(C(F)(F)F)c1**

C-F: O=[N+]([O-])c1cc([C](F)F)nc(C2CC2)c1 + fluorine atom, [F] | 5.191
C-H: O=[N+]([O-])c1[c]c(C(F)(F)F)nc(C2CC2)c1 + hydrogen atom, [H] | 5.122
C-H: O=[N+]([O-])c1[c]c(C2CC2)nc(C(F)(F)F)c1 + hydrogen atom, [H] | 5.051
C-C: O=[N+]([O-])c1c[c]nc(C(F)(F)F)c1 + [CH]1CC1 | 4.959
C-H: O=[N+]([O-])c1cc(C2[CH]C2)nc(C(F)(F)F)c1 + hydrogen atom, [H] | 4.742
C-C: O=[N+]([O-])c1c[c]nc(C2CC2)c1 + F[C](F)F | 4.503
C-H: O=[N+]([O-])c1cc([C]2CC2)nc(C(F)(F)F)c1 + hydrogen atom, [H] | 4.404
C-N: O=[N+][O-] + FC(F)(F)c1c[c]cc(C2CC2)n1 | 3.032

**OCc1cc(Cl)cc(C2CC2)n1**

C-H: OCc1[c]c(Cl)cc(C2CC2)n1 + hydrogen atom, [H] | 5.014
C-H: OCc1cc(Cl)[c]c(C2CC2)n1 + hydrogen atom, [H] | 5.013
C-C: OCc1cc(Cl)c[c]n1 + [CH]1CC1 | 4.885
C-H: OCc1cc(Cl)cc(C2[CH]C2)n1 + hydrogen atom, [H] | 4.777
O-H: [O]Cc1cc(Cl)cc(C2CC2)n1 + hydrogen atom, [H] | 4.678
C-H: OCc1cc(Cl)cc([C]2CC2)n1 + hydrogen atom, [H] | 4.367
C-C: [CH2]O + Clc1c[c]nc(C2CC2)c1 | 4.230
C-Cl: OCc1c[c]cc(C2CC2)n1 + chlorine atom, [Cl] | 4.178
C-O: hydroxyl radical, [OH] + [CH2]c1cc(Cl)cc(C2CC2)n1 | 3.667
C-H: O[CH]c1cc(Cl)cc(C2CC2)n1 + hydrogen atom, [H] | 3.456